Conformers (computed, gas phase, atoms numbered as in the SMILES, hydrogens last, ±0.004 eV):

**C/C=C/C=C/C=C/CO**

conformer: shape | ΔE (eV)
- 1: C2-C3-C4-C5 180°; C4-C5-C6-C7 180°; C6-C7-C8-O9 -120°; C7-C8-O9-H21 54° | 0.000
- 2: C2-C3-C4-C5 180°; C4-C5-C6-C7 179°; C6-C7-C8-O9 -9°; C7-C8-O9-H21 -61° | 0.025
- 3: C2-C3-C4-C5 180°; C4-C5-C6-C7 -180°; C6-C7-C8-O9 126°; C7-C8-O9-H21 171° | 0.057
- 4: C2-C3-C4-C5 -29°; C4-C5-C6-C7 179°; C6-C7-C8-O9 118°; C7-C8-O9-H21 -54° | 0.138
- 5: C2-C3-C4-C5 179°; C4-C5-C6-C7 -29°; C6-C7-C8-O9 0°; C7-C8-O9-H21 178° | 0.183

**C/C=C/C=C/C=C\CO**

- 1: C2-C3-C4-C5 -180°; C4-C5-C6-C7 180°; C6-C7-C8-O9 119°; C7-C8-O9-H21 -54° | 0.000
- 2: C2-C3-C4-C5 180°; C4-C5-C6-C7 -178°; C6-C7-C8-O9 -60°; C7-C8-O9-H21 -43° | 0.041
- 3: C2-C3-C4-C5 179°; C4-C5-C6-C7 -180°; C6-C7-C8-O9 -135°; C7-C8-O9-H21 -173° | 0.052
- 4: C2-C3-C4-C5 -180°; C4-C5-C6-C7 -180°; C6-C7-C8-O9 0°; C7-C8-O9-H21 179° | 0.096
- 5: C2-C3-C4-C5 178°; C4-C5-C6-C7 -37°; C6-C7-C8-O9 -140°; C7-C8-O9-H21 61° | 0.115

**C/C=C/C=C/C=C/Cl**

- 1: C2-C3-C4-C5 -180°; C4-C5-C6-C7 180° | 0.000
- 2: C2-C3-C4-C5 178°; C4-C5-C6-C7 -33° | 0.135
- 3: C2-C3-C4-C5 -30°; C4-C5-C6-C7 -180° | 0.137
- 4: C2-C3-C4-C5 -32°; C4-C5-C6-C7 -35° | 0.262

**C/C=C/C=C/C=C\Cl**

- 1: C2-C3-C4-C5 -180°; C4-C5-C6-C7 180° | 0.000
- 2: C2-C3-C4-C5 -29°; C4-C5-C6-C7 -179° | 0.137
- 3: C2-C3-C4-C5 180°; C4-C5-C6-C7 -7° | 0.160